Conformers (calculated, gas phase, atoms numbered as in the SMILES, hydrogens last, machine-learned potential, ±0.1 kcal/mol)

Clc1nncn1/C=C\c1cnc2c(c1)CCC2

conformer: shape, energy above the lowest (kcal/mol)
- 1: C5-N6-C7-C8 -52°; C7-C8-C9-C10 150°, 0.00
- 2: C5-N6-C7-C8 -54°; C7-C8-C9-C10 152°, 0.07
- 3: C5-N6-C7-C8 109°; C7-C8-C9-C10 157°, 0.16
- 4: C5-N6-C7-C8 -121°; C7-C8-C9-C10 37°, 1.80
- 5: C5-N6-C7-C8 120°; C7-C8-C9-C10 -36°, 1.82

CC[C@@H]1C[C@@H]1CC#N

- 1: C1-C2-C3-C4 160°; C4-C5-C6-C7 -158°, 0.00
- 2: C1-C2-C3-C4 -86°; C4-C5-C6-C7 -149°, 0.08
- 3: C1-C2-C3-C4 153°; C4-C5-C6-C7 80°, 0.37
- 4: C1-C2-C3-C4 -86°; C4-C5-C6-C7 84°, 0.52

19
CC[C@@H]1C[C@@H]1CC#N conformer 1, 0.00 kcal/mol
C 1.24 1.65 0.79
C 1.36 0.17 0.43
C 0.16 -0.63 0.87
C -0.15 -1.97 0.26
C -1.07 -0.80 0.01
C -1.15 -0.23 -1.39
C -1.63 1.15 -1.40
N -2.02 2.24 -1.38
H 0.38 2.10 0.30
H 2.13 2.20 0.49
H 1.11 1.77 1.86
H 2.25 -0.25 0.91
H 1.51 0.06 -0.64
H -0.06 -0.54 1.93
H -0.49 -2.77 0.89
H 0.48 -2.27 -0.57
H -2.01 -0.81 0.53
H -0.19 -0.26 -1.88
H -1.84 -0.83 -1.99

19
CC[C@@H]1C[C@@H]1CC#N conformer 2, 0.08 kcal/mol
C 0.53 -2.22 1.13
C -0.11 -1.20 0.19
C 0.82 -0.05 -0.08
C 0.86 1.13 0.86
C 0.33 1.29 -0.54
C -1.14 1.56 -0.76
C -1.61 0.98 -2.02
N -1.96 0.52 -3.02
H 1.45 -2.62 0.70
H -0.14 -3.05 1.32
H 0.78 -1.75 2.08
H -1.04 -0.84 0.62
H -0.37 -1.68 -0.76
H 1.78 -0.34 -0.49
H 0.13 1.13 1.66
H 1.80 1.58 1.11
H 0.97 1.81 -1.24
H -1.34 2.63 -0.78
H -1.74 1.13 0.05

19
CC[C@@H]1C[C@@H]1CC#N conformer 3, 0.37 kcal/mol
C 1.48 -1.20 1.40
C 0.67 0.09 1.41
C 0.73 0.81 0.09
C -0.39 1.72 -0.35
C -0.13 0.43 -1.08
C -1.13 -0.70 -0.98
C -2.27 -0.49 -1.89
N -3.15 -0.30 -2.61
H 1.45 -1.70 2.37
H 2.53 -0.99 1.17
H 1.11 -1.89 0.65
H 1.04 0.76 2.19
H -0.37 -0.13 1.67
H 1.73 1.14 -0.19
H -0.15 2.64 -0.85
H -1.26 1.75 0.28
H 0.32 0.52 -2.06
H -0.68 -1.66 -1.24
H -1.53 -0.79 0.03

19
CC[C@@H]1C[C@@H]1CC#N conformer 4, 0.52 kcal/mol
C 0.72 0.97 -2.39
C 0.73 0.87 -0.87
C 0.53 -0.56 -0.42
C -0.87 -1.10 -0.25
C 0.02 -0.92 0.95
C -0.31 0.15 1.97
C -1.29 -0.34 2.95
N -2.07 -0.74 3.71
H -0.22 0.60 -2.79
H 1.52 0.37 -2.82
H 0.85 2.00 -2.72
H -0.05 1.51 -0.46
H 1.68 1.25 -0.48
H 1.25 -1.25 -0.82
H -1.09 -2.11 -0.58
H -1.68 -0.40 -0.37
H 0.43 -1.82 1.38
H 0.58 0.46 2.51
H -0.73 1.03 1.49